Conformers (computed, gas phase, atoms numbered as in the SMILES, hydrogens last, from a machine-learned potential, ±0.1 kcal/mol):

CO[C@]1(/C(=N/O)C(F)F)S[C@@H](CCO)N(C(C)(C)C)[C@H]1S

{"conformer": "1", "shape": "C1-O2-C3-C4 60°; O2-C3-C4-N5 -118°; C4-N5-O6-H25 177°; C3-C4-C7-F8 -102°; S10-C11-C12-C13 75°", "delta_e_kcal_per_mol": 0.00}
{"conformer": "2", "shape": "C1-O2-C3-C4 68°; O2-C3-C4-N5 -126°; C4-N5-O6-H25 177°; C3-C4-C7-F8 -101°; S10-C11-C12-C13 178°; hydrogen bond O14-H···N15 2.07 Å", "delta_e_kcal_per_mol": 2.29}
{"conformer": "3", "shape": "C1-O2-C3-C4 60°; O2-C3-C4-N5 -109°; C4-N5-O6-H25 180°; C3-C4-C7-F8 3°; S10-C11-C12-C13 73°", "delta_e_kcal_per_mol": 2.85}
{"conformer": "4", "shape": "C1-O2-C3-C4 62°; O2-C3-C4-N5 -108°; C4-N5-O6-H25 -179°; C3-C4-C7-F8 123°; S10-C11-C12-C13 -66°", "delta_e_kcal_per_mol": 4.03}
{"conformer": "5", "shape": "C1-O2-C3-C4 65°; O2-C3-C4-N5 -115°; C4-N5-O6-H25 180°; C3-C4-C7-F8 -104°; S10-C11-C12-C13 -64°", "delta_e_kcal_per_mol": 5.40}

CO[C@]1(/C(=N/O)C(F)F)S[C@@H](CCO)N(C(C)(C)C)[C@@H]1S

{"conformer": "1", "shape": "C1-O2-C3-C4 67°; O2-C3-C4-N5 -113°; C4-N5-O6-H25 175°; C3-C4-C7-F8 -21°; S10-C11-C12-C13 65°; hydrogen bond O14-H···N5 2.21 Å", "delta_e_kcal_per_mol": 0.00}
{"conformer": "2", "shape": "C1-O2-C3-C4 -58°; O2-C3-C4-N5 115°; C4-N5-O6-H25 -178°; C3-C4-C7-F8 -103°; S10-C11-C12-C13 56°; hydrogen bond O14-H···N15 2.14 Å", "delta_e_kcal_per_mol": 1.21}
{"conformer": "3", "shape": "C1-O2-C3-C4 160°; O2-C3-C4-N5 -109°; C4-N5-O6-H25 176°; C3-C4-C7-F8 -18°; S10-C11-C12-C13 65°; hydrogen bond O14-H···N5 2.13 Å", "delta_e_kcal_per_mol": 2.35}
{"conformer": "4", "shape": "C1-O2-C3-C4 -59°; O2-C3-C4-N5 -77°; C4-N5-O6-H25 180°; C3-C4-C7-F8 -30°; S10-C11-C12-C13 64°", "delta_e_kcal_per_mol": 5.04}
{"conformer": "5", "shape": "C1-O2-C3-C4 69°; O2-C3-C4-N5 -113°; C4-N5-O6-H25 -179°; C3-C4-C7-F8 -19°; S10-C11-C12-C13 -144°", "delta_e_kcal_per_mol": 6.28}

CO[C@]1(/C(=N/OC(C)(C)C)C(F)(F)F)O[C@@H](N(C)C)C[C@@H](O)S1

{"conformer": "1", "shape": "C1-O2-C3-C4 53°; O2-C3-C4-N5 -133°; C4-N5-O6-C7 180°; N5-O6-C7-C8 -57°; C3-C4-C11-F12 -122°; hydrogen bond O22-H···O15 2.20 Å", "delta_e_kcal_per_mol": 0.00}
{"conformer": "2", "shape": "C1-O2-C3-C4 -57°; O2-C3-C4-N5 118°; C4-N5-O6-C7 180°; N5-O6-C7-C8 -63°; C3-C4-C11-F12 121°; O2 on C3 axial; C4 on C3 equatorial; N17 on C16 equatorial; O22 on C21 equatorial", "delta_e_kcal_per_mol": 0.19}
{"conformer": "3", "shape": "C1-O2-C3-C4 69°; O2-C3-C4-N5 14°; C4-N5-O6-C7 -177°; N5-O6-C7-C8 -59°; C3-C4-C11-F12 -6°; O2 on C3 axial; C4 on C3 equatorial; N17 on C16 equatorial; O22 on C21 equatorial", "delta_e_kcal_per_mol": 2.21}
{"conformer": "4", "shape": "C1-O2-C3-C4 68°; O2-C3-C4-N5 14°; C4-N5-O6-C7 -177°; N5-O6-C7-C8 -179°; C3-C4-C11-F12 -125°; O2 on C3 axial; C4 on C3 equatorial; N17 on C16 equatorial; O22 on C21 equatorial", "delta_e_kcal_per_mol": 2.56}
{"conformer": "5", "shape": "C1-O2-C3-C4 -79°; O2-C3-C4-N5 9°; C4-N5-O6-C7 178°; N5-O6-C7-C8 61°; C3-C4-C11-F12 120°; O2 on C3 axial; C4 on C3 equatorial; N17 on C16 equatorial; O22 on C21 equatorial", "delta_e_kcal_per_mol": 2.78}

CO[C@]1(C(=O)[C@H](C)N)[C@H](O)N[C@]1(C=O)P(C)C

{"conformer": "1", "shape": "C1-O2-C3-C4 66°; O2-C3-C4-O5 -133°; C3-C4-C6-C7 -110°; C4-C6-N8-H25 55°; C3-C9-O10-H28 -74°", "delta_e_kcal_per_mol": 0.00}
{"conformer": "2", "shape": "C1-O2-C3-C4 -44°; O2-C3-C4-O5 102°; C3-C4-C6-C7 171°; C4-C6-N8-H25 -65°; C3-C9-O10-H28 -50°", "delta_e_kcal_per_mol": 1.04}
{"conformer": "3", "shape": "C1-O2-C3-C4 59°; O2-C3-C4-O5 -160°; C3-C4-C6-C7 -121°; C4-C6-N8-H25 57°; C3-C9-O10-H28 -63°; hydrogen bond N8-H···O14 2.27 Å", "delta_e_kcal_per_mol": 2.29}
{"conformer": "4", "shape": "C1-O2-C3-C4 67°; O2-C3-C4-O5 -118°; C3-C4-C6-C7 -115°; C4-C6-N8-H25 66°; C3-C9-O10-H28 -47°", "delta_e_kcal_per_mol": 2.67}
{"conformer": "5", "shape": "C1-O2-C3-C4 49°; O2-C3-C4-O5 73°; C3-C4-C6-C7 -97°; C4-C6-N8-H25 -66°; C3-C9-O10-H28 -61°", "delta_e_kcal_per_mol": 2.97}

CO[C@]1(C(=O)[C@@H](C)N)[C@H](O)N[C@]1(C=O)P(C)C

{"conformer": "1", "shape": "C1-O2-C3-C4 -60°; O2-C3-C4-O5 135°; C3-C4-C6-C7 -177°; C4-C6-N8-H25 -170°; C3-C9-O10-H28 -51°; hydrogen bond N8-H···O10 2.27 Å", "delta_e_kcal_per_mol": 0.00}
{"conformer": "2", "shape": "C1-O2-C3-C4 -58°; O2-C3-C4-O5 111°; C3-C4-C6-C7 93°; C4-C6-N8-H25 64°; C3-C9-O10-H28 -43°", "delta_e_kcal_per_mol": 0.23}
{"conformer": "3", "shape": "C1-O2-C3-C4 -53°; O2-C3-C4-O5 104°; C3-C4-C6-C7 137°; C4-C6-N8-H25 -72°; C3-C9-O10-H28 -47°", "delta_e_kcal_per_mol": 1.64}
{"conformer": "4", "shape": "C1-O2-C3-C4 74°; O2-C3-C4-O5 -173°; C3-C4-C6-C7 66°; C4-C6-N8-H25 -63°; C3-C9-O10-H28 -48°", "delta_e_kcal_per_mol": 2.24}
{"conformer": "5", "shape": "C1-O2-C3-C4 -58°; O2-C3-C4-O5 151°; C3-C4-C6-C7 135°; C4-C6-N8-H25 -70°; C3-C9-O10-H28 -52°", "delta_e_kcal_per_mol": 3.32}

CO[C@]1(C(=O)CS(C)(=O)=O)C[C@H]2N[C@@]2(Cl)C1

{"conformer": "1", "shape": "C1-O2-C3-C4 67°; O2-C3-C4-O5 -108°; C3-C4-C6-S7 106°; C4-C6-S7-C8 43°", "delta_e_kcal_per_mol": 0.00}
{"conformer": "2", "shape": "C1-O2-C3-C4 -67°; O2-C3-C4-O5 141°; C3-C4-C6-S7 -121°; C4-C6-S7-C8 -70°; hydrogen bond N13-H···O5 2.24 Å", "delta_e_kcal_per_mol": 0.17}
{"conformer": "3", "shape": "C1-O2-C3-C4 -63°; O2-C3-C4-O5 111°; C3-C4-C6-S7 137°; C4-C6-S7-C8 68°", "delta_e_kcal_per_mol": 0.23}
{"conformer": "4", "shape": "C1-O2-C3-C4 178°; O2-C3-C4-O5 167°; C3-C4-C6-S7 -95°; C4-C6-S7-C8 -70°", "delta_e_kcal_per_mol": 2.52}